# Geometry and vibrations (computed, gas phase, Å, at the energy minimum)

## Nc1ccc(S)s1, C4H5NS2

Vibrational wavenumbers, cm⁻¹: 124, 170, 200, 218, 300, 362, 408, 498, 565, 614, 688, 700, 742, 790, 877, 959, 996, 1084, 1102, 1244, 1288, 1392, 1511, 1590, 1659, 2668, 3209, 3226, 3550, 3649
Zero-point energy: 52.0 kcal/mol
Entropy at 298.15 K (vibrations below 60 cm^-1 counted as 60): 356.9 J/(mol K)
Rotational constants (GHz): 5.042, 1.176, 0.961

12
C4H5NS2
C 0.9843 -0.1514 -0.3796
H 2.5281 -1.2196 -1.1369
N 2.2256 -0.2681 -1.0027
H -1.3136 1.2878 1.5745
S -3.0618 -0.9321 0.4297
C -0.7978 0.6559 0.8680
H 1.2374 1.5337 0.9435
S -0.3136 -1.1949 -0.8328
C 0.5780 0.7845 0.5322
H -3.5869 -0.3917 -0.6788
C -1.4207 -0.3688 0.2164
H 2.9410 0.2646 -0.5334

## O=C(O)c1ccc(O)s1, C5H4O3S

Vibrational wavenumbers, cm⁻¹: 84, 118, 154, 259, 292, 353, 363, 478, 495, 569, 586, 601, 703, 726, 757, 761, 792, 904, 1033, 1093, 1136, 1227, 1257, 1331, 1400, 1424, 1515, 1593, 1784, 3215, 3237, 3784, 3836
Zero-point energy: 54.1 kcal/mol
Entropy at 298.15 K (vibrations below 60 cm^-1 counted as 60): 374.8 J/(mol K)
Rotational constants (GHz): 3.644, 0.943, 0.749

13
C5H4O3S
O -1.1839 0.1726 2.8211
C -0.1829 -0.0193 0.6873
C 0.8047 -0.4164 -0.1737
H 0.6380 -0.9490 3.5731
O -1.2390 1.1414 -2.7200
H 1.6795 -0.9533 0.1572
S -1.4548 0.8191 -0.1237
C -0.2724 -0.2114 2.1285
C -0.6421 0.6269 -1.6236
H -0.6813 0.9716 -3.4832
O 0.7933 -0.8772 2.6236
H 1.1942 -0.2593 -2.3517
C 0.5467 -0.0456 -1.5149

## O=Cc1ccc(F)s1, C5H3FOS

Vibrational wavenumbers, cm⁻¹: 110, 152, 210, 346, 364, 432, 505, 570, 619, 677, 734, 761, 805, 891, 1004, 1050, 1226, 1243, 1261, 1358, 1412, 1515, 1599, 1735, 2949, 3217, 3249
Zero-point energy: 42.9 kcal/mol
Entropy at 298.15 K (vibrations below 60 cm^-1 counted as 60): 348.2 J/(mol K)
Rotational constants (GHz): 4.456, 1.231, 0.965

11
C5H3FOS
F 1.9552 0.6207 2.3832
C -0.5699 0.3151 -0.3244
C 1.1595 0.3120 1.3708
O -2.3647 1.6393 -1.0935
S -0.1013 1.3919 0.9393
C 1.2398 -0.8139 0.6084
C -1.6946 0.6339 -1.1894
H 0.0770 -1.5851 -1.1081
C 0.2246 -0.8023 -0.3792
H 1.9764 -1.5858 0.7551
H -1.9020 -0.1258 -1.9621